## Bonds broken and formed, calculated (isolated molecules, 298.15 K, bond dissociation enthalpies in kcal/mol, from a machine-learned potential, ±0.5 kcal/mol)

2-difluoromethylfuran (FC(F)c1ccco1) + hydrogen chloride (Cl) -> FC(Cl)c1ccco1 + hydrogen fluoride (F); broken C-F in 2-difluoromethylfuran (FC(F)c1ccco1) 105.4, Cl-H in hydrogen chloride (Cl) 103.0; formed C-Cl in FC(Cl)c1ccco1 70.5, F-H in hydrogen fluoride (F) 136.3; ΔH 208.4 - 206.8 = 1.6 kcal/mol

2-fluoromethylfuran (FCc1ccco1) + bromine (BrBr) -> FCc1ccc(Br)o1 + hydrogen bromide (Br); broken C-H in 2-fluoromethylfuran (FCc1ccco1) 118.5, Br-Br in bromine (BrBr) 46.0; formed C-Br in FCc1ccc(Br)o1 84.4, H-Br in hydrogen bromide (Br) 87.2; ΔH 164.5 - 171.6 = -7.1 kcal/mol

N#CCc1ccc(Br)o1 + hydrogen bromide (Br) -> bromine (BrBr) + 2-cyanomethylfuran (N#CCc1ccco1); broken Br-C in N#CCc1ccc(Br)o1 84.4, Br-H in hydrogen bromide (Br) 87.2; formed Br-Br in bromine (BrBr) 46.0, C-H in 2-cyanomethylfuran (N#CCc1ccco1) 118.8; ΔH 171.6 - 164.8 = 6.8 kcal/mol